Bond dissociation enthalpy by substituent, calculated (gas phase, 298.15 K, from a machine-learned potential, ±0.02 eV)

substituent	molecule	product	bond dissociation enthalpy (eV)
amino	Nc1ccc(Cl)nn1	Nc1c[c]c(Cl)nn1 + [H]	4.890
ethyl	CCc1ccc(Cl)nn1	CCc1c[c]c(Cl)nn1 + [H]	4.878
hydroxy	Oc1ccc(Cl)nn1	Oc1c[c]c(Cl)nn1 + [H]	4.915
tert-butyl	CC(C)(C)c1ccc(Cl)nn1	CC(C)(C)c1c[c]c(Cl)nn1 + [H]	4.868
cyclopropyl	Clc1ccc(C2CC2)nn1	Clc1[c]cc(C2CC2)nn1 + [H]	4.881
methyl	Cc1ccc(Cl)nn1	Cc1c[c]c(Cl)nn1 + [H]	4.880
carbamoyl	NC(=O)c1ccc(Cl)nn1	NC(=O)c1c[c]c(Cl)nn1 + [H]	4.918
isopropyl	CC(C)c1ccc(Cl)nn1	CC(C)c1c[c]c(Cl)nn1 + [H]	4.874